Computed conformers (gas phase, atoms numbered as in the SMILES, hydrogens last, ±0.1 kcal/mol)

C=CC(=O)CC#CC:

conformer: shape | energy above the lowest (kcal/mol)
- 1: C1-C2-C3-O4 1°; C2-C3-C5-C6 -51° | 0.00
- 2: C1-C2-C3-O4 -178°; C2-C3-C5-C6 68° | 0.04
- 3: C1-C2-C3-O4 179°; C2-C3-C5-C6 -180° | 0.89
- 4: C1-C2-C3-O4 0°; C2-C3-C5-C6 180° | 0.98

16
C=CC(=O)CC#CC conformer 1, 0.00 kcal/mol
C 1.4739 -0.1144 2.6569
C 0.8617 -0.4478 1.5198
C -0.6109 -0.6537 1.4810
O -1.3155 -0.5158 2.4566
C -1.2029 -1.0900 0.1465
C -0.7860 -0.2279 -0.9565
C -0.4272 0.5091 -1.8410
C -0.0056 1.3972 -2.9200
H 2.5433 0.0269 2.7007
H 0.8956 0.0225 3.5602
H 1.4105 -0.5825 0.5976
H -2.2854 -1.1035 0.2523
H -0.8695 -2.1144 -0.0427
H 0.9585 1.8478 -2.6919
H -0.7287 2.1974 -3.0642
H 0.0882 0.8491 -3.8554

16
C=CC(=O)CC#CC conformer 2, 0.04 kcal/mol
C -0.2369 2.0512 -0.9117
C 0.8409 2.0710 -0.1244
C 0.9875 1.2687 1.1101
O 1.9839 1.3744 1.7942
C -0.1385 0.3270 1.5298
C -0.2956 -0.7954 0.6072
C -0.3923 -1.7170 -0.1642
C -0.5051 -2.8354 -1.0955
H -0.2917 2.6731 -1.7932
H -1.0807 1.4078 -0.7070
H 1.6890 2.7058 -0.3439
H -1.0717 0.8903 1.5946
H 0.1117 -0.0307 2.5264
H 0.3962 -2.9223 -1.6991
H -1.3516 -2.6974 -1.7653
H -0.6451 -3.7711 -0.5581

16
C=CC(=O)CC#CC conformer 3, 0.89 kcal/mol
C 2.6214 1.9201 0.7268
C 1.3777 2.2826 0.4038
C 0.2712 1.3421 0.1005
O -0.8277 1.7701 -0.1740
C 0.5766 -0.1513 0.1476
C -0.5720 -0.9879 -0.1669
C -1.5249 -1.6763 -0.4298
C -2.6874 -2.4964 -0.7548
H 3.3783 2.6608 0.9389
H 2.9194 0.8834 0.7912
H 1.0956 3.3254 0.3455
H 0.9606 -0.3887 1.1424
H 1.3941 -0.3504 -0.5493
H -3.5217 -1.8685 -1.0612
H -3.0008 -3.0820 0.1073
H -2.4604 -3.1829 -1.5681

16
C=CC(=O)CC#CC conformer 4, 0.98 kcal/mol
C -0.8378 2.3837 -2.6188
C -0.8109 2.0823 -1.3204
C -0.2712 0.7750 -0.8496
O 0.1613 -0.0589 -1.6097
C -0.3090 0.5817 0.6594
C 0.2164 -0.6957 1.1139
C 0.6543 -1.7575 1.4776
C 1.1864 -3.0472 1.9041
H -1.2257 3.3268 -2.9728
H -0.4633 1.6720 -3.3416
H -1.1780 2.7760 -0.5746
H -1.3466 0.7114 0.9801
H 0.2440 1.4122 1.1076
H 2.0577 -3.3156 1.3100
H 0.4394 -3.8295 1.7844
H 1.4829 -3.0168 2.9507

C=C[C@@H](Br)CCC(=O)O:

- 1: C1-C2-C3-Br4 116°; C2-C3-C5-C6 178°; C3-C5-C6-C7 -67°; C5-C6-C7-O8 -3°; C6-C7-O9-H18 180° | 0.00
- 2: C1-C2-C3-Br4 118°; C2-C3-C5-C6 61°; C3-C5-C6-C7 67°; C5-C6-C7-O8 5°; C6-C7-O9-H18 -179° | 0.51
- 3: C1-C2-C3-Br4 115°; C2-C3-C5-C6 176°; C3-C5-C6-C7 -178°; C5-C6-C7-O8 -6°; C6-C7-O9-H18 179° | 0.92
- 4: C1-C2-C3-Br4 118°; C2-C3-C5-C6 62°; C3-C5-C6-C7 -81°; C5-C6-C7-O8 -28°; C6-C7-O9-H18 177° | 1.24
- 5: C1-C2-C3-Br4 116°; C2-C3-C5-C6 65°; C3-C5-C6-C7 179°; C5-C6-C7-O8 2°; C6-C7-O9-H18 180° | 1.40

18
C=C[C@@H](Br)CCC(=O)O conformer 1, 0.00 kcal/mol
C 1.7980 -1.5616 -2.0033
C 0.6024 -0.9810 -1.9199
C 0.2796 0.0652 -0.9145
Br -0.1042 1.7420 -1.8869
C -0.9171 -0.3068 -0.0541
C -1.2745 0.7059 1.0186
C -0.2266 0.8211 2.0897
O 0.7826 0.1683 2.1656
O -0.5505 1.7619 2.9979
H 1.9944 -2.3396 -2.7259
H 2.6080 -1.2684 -1.3489
H -0.2034 -1.2742 -2.5834
H 1.1458 0.2979 -0.3031
H -0.6748 -1.2625 0.4158
H -1.7807 -0.4660 -0.7008
H -2.2079 0.4300 1.5110
H -1.4345 1.6974 0.5943
H 0.1636 1.7704 3.6478

18
C=C[C@@H](Br)CCC(=O)O conformer 2, 0.51 kcal/mol
C 2.3401 0.7837 -0.2694
C 1.1562 1.2936 -0.6063
C -0.0148 1.2988 0.3105
Br -0.5183 3.1675 0.6590
C -1.2346 0.5825 -0.2519
C -0.9659 -0.8892 -0.5345
C -0.7145 -1.6973 0.7076
O -0.7882 -1.2963 1.8402
O -0.3956 -2.9727 0.4102
H 2.5101 0.3715 0.7167
H 3.1670 0.7757 -0.9643
H 0.9978 1.7153 -1.5930
H 0.2496 0.9025 1.2859
H -1.5347 1.0719 -1.1792
H -2.0572 0.6807 0.4543
H -0.1119 -1.0239 -1.1990
H -1.8209 -1.3406 -1.0405
H -0.2644 -3.4236 1.2536

18
C=C[C@@H](Br)CCC(=O)O conformer 3, 0.92 kcal/mol
C 2.6259 2.0072 -0.6424
C 2.0534 1.1335 0.1836
C 1.1701 0.0333 -0.2855
Br 2.0678 -1.6777 0.1228
C -0.1995 0.0575 0.3679
C -1.1415 -1.0039 -0.1667
C -2.4997 -0.9258 0.4685
O -2.8161 -0.1962 1.3707
O -3.3590 -1.7988 -0.0962
H 3.2439 2.8105 -0.2701
H 2.4921 1.9347 -1.7136
H 2.1985 1.2054 1.2551
H 1.0942 0.0388 -1.3710
H -0.6241 1.0478 0.1889
H -0.0922 -0.0452 1.4477
H -0.7480 -2.0050 0.0159
H -1.2689 -0.9200 -1.2474
H -4.1969 -1.6961 0.3720

18
C=C[C@@H](Br)CCC(=O)O conformer 4, 1.24 kcal/mol
C -1.1556 -1.3150 -1.5122
C -1.3523 -0.3050 -0.6657
C -0.6943 1.0187 -0.8281
Br -2.0871 2.3798 -1.1026
C 0.1600 1.4444 0.3572
C 1.3168 0.4772 0.5865
C 0.9141 -0.7590 1.3457
O 0.0114 -0.8309 2.1372
O 1.7268 -1.7987 1.0736
H -0.5244 -1.2011 -2.3838
H -1.6231 -2.2760 -1.3573
H -1.9832 -0.4245 0.2064
H -0.1128 1.0417 -1.7478
H 0.5511 2.4415 0.1629
H -0.4558 1.4962 1.2544
H 2.0881 0.9596 1.1906
H 1.7927 0.1798 -0.3474
H 1.4277 -2.5286 1.6306

COC(=O)CC(=O)/N=C/O:

- 1: C1-O2-C3-O4 -1°; O2-C3-C5-C6 173°; C3-C5-C6-O7 109°; C5-C6-N8-C9 133°; N8-C9-O10-H17 -2° | 0.00
- 2: C1-O2-C3-O4 -1°; O2-C3-C5-C6 167°; C3-C5-C6-O7 112°; C5-C6-N8-C9 136°; N8-C9-O10-H17 -1° | 0.01
- 3: C1-O2-C3-O4 1°; O2-C3-C5-C6 49°; C3-C5-C6-O7 -132°; C5-C6-N8-C9 -148°; N8-C9-O10-H17 2° | 0.55
- 4: C1-O2-C3-O4 4°; O2-C3-C5-C6 81°; C3-C5-C6-O7 3°; C5-C6-N8-C9 153°; N8-C9-O10-H17 -2° | 0.61

17
COC(=O)CC(=O)/N=C/O conformer 1, 0.00 kcal/mol
C -0.9594 -2.8588 -0.8983
O 0.1152 -1.9279 -1.0880
C 0.1620 -0.9471 -0.1794
O -0.6304 -0.8220 0.7186
C 1.3488 -0.0459 -0.4166
C 1.2826 1.1482 0.5030
O 2.0342 1.2984 1.4353
N 0.2929 2.0778 0.1369
C -0.4514 2.4834 1.0800
O -1.3920 3.4050 0.8959
H -0.8431 -3.5989 -1.6806
H -0.8877 -3.3188 0.0834
H -1.9158 -2.3508 -0.9860
H 2.2583 -0.6087 -0.2174
H 1.3502 0.2705 -1.4582
H -0.4155 2.1194 2.1016
H -1.3489 3.6760 -0.0300

17
COC(=O)CC(=O)/N=C/O conformer 2, 0.01 kcal/mol
C 1.8136 2.5558 0.0614
O 0.8751 1.8649 -0.7741
C 0.1051 0.9827 -0.1269
O 0.1860 0.7554 1.0527
C -0.8892 0.3408 -1.0625
C -1.5233 -0.8604 -0.4065
O -2.6883 -0.8986 -0.0935
N -0.6319 -1.9379 -0.2475
C -0.6771 -2.5181 0.8796
O 0.0626 -3.5868 1.1572
H 2.4763 1.8460 0.5482
H 2.3677 3.2078 -0.6029
H 1.2886 3.1320 0.8185
H -1.6606 1.0696 -1.3026
H -0.3800 0.0500 -1.9794
H -1.2917 -2.2041 1.7169
H 0.5670 -3.7989 0.3614

17
COC(=O)CC(=O)/N=C/O conformer 3, 0.55 kcal/mol
C 1.5952 1.6657 -1.1663
O 1.2512 0.6661 -0.1999
C 1.1331 -0.5744 -0.7005
O 1.3173 -0.8517 -1.8548
C 0.7684 -1.5492 0.3904
C -0.3961 -1.0691 1.2233
O -0.3951 -1.0823 2.4303
N -1.5020 -0.6767 0.4363
C -2.2063 0.2582 0.9294
O -3.3064 0.7025 0.3351
H 1.6614 2.5945 -0.6126
H 2.5466 1.4265 -1.6332
H 0.8268 1.7255 -1.9325
H 0.5029 -2.4911 -0.0846
H 1.6216 -1.6988 1.0479
H -1.9822 0.7840 1.8524
H -3.4363 0.1702 -0.4607

17
COC(=O)CC(=O)/N=C/O conformer 4, 0.61 kcal/mol
C -0.4966 3.2555 0.0903
O 0.1524 1.9956 -0.1172
C -0.4895 1.1792 -0.9631
O -1.4885 1.4760 -1.5624
C 0.2018 -0.1533 -1.0510
C -0.1847 -1.0430 0.1068
O -0.9958 -0.7317 0.9447
N 0.4784 -2.2921 0.0610
C 0.6337 -2.8527 1.1918
O 1.1916 -4.0497 1.3123
H -0.6013 3.7854 -0.8524
H -1.4803 3.0987 0.5244
H 0.1423 3.8038 0.7722
H -0.0862 -0.6529 -1.9737
H 1.2847 -0.0363 -1.0484
H 0.3435 -2.4218 2.1449
H 1.3945 -4.3608 0.4201